Calculated reaction energies (gas phase, 298.15 K, machine-learned potential, ±0.6 kcal/mol)

reaction,reaction enthalpy (kcal/mol),Gibbs energy of reaction (kcal/mol),log10 K
CS(=O)(=O)NCF + ClCl → O=S(=O)(CCl)NCF + Cl,-23.1,-22.5,16.5
C#CC(N)C(=O)OCCC + C → C#CC(C)N + CCCOC=O,5.9,3.6,-2.6
CC1CC1C=CS + O → CC1CC1CC(O)S,-10.4,0.8,-0.6
COC(=O)CC(N)=O + C → CCC(N)=O + COC=O,9.7,6.7,-4.9